Conformers, calculated (isolated molecules, atoms numbered as in the SMILES, hydrogens last, machine-learned potential, ±0.1 kcal/mol)

O=S(=O)([C@H]1CCN[C@H]2CCC[C@@H]12)[C@H]1NC[C@H]2CCCC[C@@H]21:

{"conformer": "1", "shape": "O1-S2-C4-C5 -172°; O1-S2-C13-N14 -42°; S2 on C4 equatorial; C9 on C8 equatorial; C11 on C12 axial; C15 on C16 equatorial; C13 on C21 equatorial", "energy_above_the_lowest_kcal_per_mol": 0.00}
{"conformer": "2", "shape": "O1-S2-C4-C5 65°; O1-S2-C13-N14 -31°; S2 on C4 equatorial; C9 on C8 equatorial; C11 on C12 axial; C15 on C16 equatorial; C13 on C21 equatorial", "energy_above_the_lowest_kcal_per_mol": 0.27}
{"conformer": "3", "shape": "O1-S2-C4-C5 -71°; O1-S2-C13-N14 -33°; S2 on C4 equatorial; C9 on C8 equatorial; C11 on C12 axial; C15 on C16 equatorial; C13 on C21 equatorial", "energy_above_the_lowest_kcal_per_mol": 0.42}
{"conformer": "4", "shape": "O1-S2-C4-C5 -159°; O1-S2-C13-N14 61°; S2 on C4 equatorial; C9 on C8 equatorial; C11 on C12 axial; C15 on C16 equatorial; C13 on C21 equatorial", "energy_above_the_lowest_kcal_per_mol": 1.14}
{"conformer": "5", "shape": "O1-S2-C4-C5 -177°; O1-S2-C13-N14 165°; S2 on C4 equatorial; C9 on C8 equatorial; C11 on C12 axial; C15 on C16 equatorial; C13 on C21 equatorial", "energy_above_the_lowest_kcal_per_mol": 2.36}

O=S(=O)([C@H]1CCN[C@H]2CCC[C@@H]12)[C@@H]1NC[C@H]2CCCC[C@H]21:

{"conformer": "1", "shape": "O1-S2-C4-C5 -166°; O1-S2-C13-N14 -40°", "energy_above_the_lowest_kcal_per_mol": 0.00}
{"conformer": "2", "shape": "O1-S2-C4-C5 70°; O1-S2-C13-N14 55°", "energy_above_the_lowest_kcal_per_mol": 0.37}
{"conformer": "3", "shape": "O1-S2-C4-C5 -173°; O1-S2-C13-N14 173°", "energy_above_the_lowest_kcal_per_mol": 1.26}
{"conformer": "4", "shape": "O1-S2-C4-C5 -39°; O1-S2-C13-N14 166°", "energy_above_the_lowest_kcal_per_mol": 1.81}
{"conformer": "5", "shape": "O1-S2-C4-C5 -175°; O1-S2-C13-N14 72°", "energy_above_the_lowest_kcal_per_mol": 3.47}

O=S(=O)([C@H]1CCN[C@H]2CCC[C@@H]12)[C@@H]1NC[C@@H]2CCCC[C@H]21:

{"conformer": "1", "shape": "O1-S2-C4-C5 179°; O1-S2-C13-N14 161°; S2 on C4 equatorial; C9 on C8 equatorial; C11 on C12 axial; C15 on C16 equatorial; C13 on C21 equatorial", "energy_above_the_lowest_kcal_per_mol": 0.00}
{"conformer": "2", "shape": "O1-S2-C4-C5 52°; O1-S2-C13-N14 135°; S2 on C4 equatorial; C9 on C8 equatorial; C11 on C12 axial; C15 on C16 equatorial; C13 on C21 equatorial; hydrogen bond N14-H···O3 2.16 Å", "energy_above_the_lowest_kcal_per_mol": 1.13}
{"conformer": "3", "shape": "O1-S2-C4-C5 54°; O1-S2-C13-N14 72°; S2 on C4 equatorial; C9 on C8 equatorial; C11 on C12 axial; C15 on C16 equatorial; C13 on C21 equatorial", "energy_above_the_lowest_kcal_per_mol": 2.21}
{"conformer": "4", "shape": "O1-S2-C4-C5 -166°; O1-S2-C13-N14 -64°; S2 on C4 equatorial; C9 on C8 equatorial; C11 on C12 axial; C15 on C16 equatorial; C13 on C21 equatorial", "energy_above_the_lowest_kcal_per_mol": 3.24}
{"conformer": "5", "shape": "O1-S2-C4-C5 66°; O1-S2-C13-N14 62°", "energy_above_the_lowest_kcal_per_mol": 4.14}

Cl[C@H](CCc1cccs1)c1ccccc1:

{"conformer": "1", "shape": "Cl1-C2-C3-C4 178°; C2-C3-C4-C5 -58°; C3-C4-C5-C6 119°; Cl1-C2-C10-C11 -120°", "energy_above_the_lowest_kcal_per_mol": 0.00}
{"conformer": "2", "shape": "Cl1-C2-C3-C4 62°; C2-C3-C4-C5 57°; C3-C4-C5-C6 -103°; Cl1-C2-C10-C11 -121°", "energy_above_the_lowest_kcal_per_mol": 0.05}
{"conformer": "3", "shape": "Cl1-C2-C3-C4 62°; C2-C3-C4-C5 60°; C3-C4-C5-C6 77°; Cl1-C2-C10-C11 -127°", "energy_above_the_lowest_kcal_per_mol": 0.70}
{"conformer": "4", "shape": "Cl1-C2-C3-C4 175°; C2-C3-C4-C5 -64°; C3-C4-C5-C6 -62°; Cl1-C2-C10-C11 -118°", "energy_above_the_lowest_kcal_per_mol": 0.71}
{"conformer": "5", "shape": "Cl1-C2-C3-C4 175°; C2-C3-C4-C5 179°; C3-C4-C5-C6 -103°; Cl1-C2-C10-C11 -126°", "energy_above_the_lowest_kcal_per_mol": 1.44}

CS[C@H]1C(=O)NC(=O)[C@H]1c1cccs1:

{"conformer": "1", "shape": "C1-S2-C3-C4 -52°; C7-C9-C10-C11 12°", "energy_above_the_lowest_kcal_per_mol": 0.00}
{"conformer": "2", "shape": "C1-S2-C3-C4 76°; C7-C9-C10-C11 54°", "energy_above_the_lowest_kcal_per_mol": 0.14}
{"conformer": "3", "shape": "C1-S2-C3-C4 164°; C7-C9-C10-C11 39°", "energy_above_the_lowest_kcal_per_mol": 0.37}
{"conformer": "4", "shape": "C1-S2-C3-C4 -49°; C7-C9-C10-C11 -158°", "energy_above_the_lowest_kcal_per_mol": 0.49}
{"conformer": "5", "shape": "C1-S2-C3-C4 173°; C7-C9-C10-C11 -126°", "energy_above_the_lowest_kcal_per_mol": 1.39}

CS[C@H]1C(=O)NC(=O)[C@@H]1c1cccs1:

{"conformer": "1", "shape": "C1-S2-C3-C4 69°; C7-C9-C10-C11 115°", "energy_above_the_lowest_kcal_per_mol": 0.00}
{"conformer": "2", "shape": "C1-S2-C3-C4 -51°; C7-C9-C10-C11 -2°", "energy_above_the_lowest_kcal_per_mol": 0.73}
{"conformer": "3", "shape": "C1-S2-C3-C4 177°; C7-C9-C10-C11 95°", "energy_above_the_lowest_kcal_per_mol": 1.51}
{"conformer": "4", "shape": "C1-S2-C3-C4 176°; C7-C9-C10-C11 -1°", "energy_above_the_lowest_kcal_per_mol": 1.70}